Calculated proton affinities (isolated molecules, 298.15 K, ±0.6 kcal/mol)

CS(=O)(=O)c1ccc2ncccc2c1:

ion formed: atom, proton affinity (kcal/mol)
- CS(=O)(=O)c1ccc2[nH+]cccc2c1: N, 220.3
- CS(=O)(=[OH+])c1ccc2ncccc2c1: O, 198.4

COc1cscc1C(C)C:

- C[OH+]c1cscc1C(C)C: O, 187.2

COOCC(=O)NCC(N)=O:

- COOCC(=[OH+])NCC(N)=O: O, 221.2

COC(=O)c1ccc2ccc(N(C)C)cc2n1:

- COC(=O)c1ccc2ccc(N(C)C)cc2[nH+]1: N, 242.2
- COC(=O)c1ccc2ccc([NH+](C)C)cc2n1: N, 223.1
- COC(=[OH+])c1ccc2ccc(N(C)C)cc2n1: O, 222.0

CN(CCCc1cc(CCO)cc(N)c1O)c1cccs1:

- C[NH+](CCCc1cc(CCO)cc(N)c1O)c1cccs1: N, 235.3
- CN(CCCc1cc(CCO)cc([NH3+])c1O)c1cccs1: N, 228.2
- CN(CCCc1cc(CC[OH2+])cc(N)c1O)c1cccs1: O, 215.2

COC(=O)CNCC(C)(C)C:

- COC(=O)C[NH2+]CC(C)(C)C: N, 228.8

O=Cc1cccc(C=O)c1:

- O=Cc1cccc(C=[OH+])c1: O, 194.7

C=Cc1ccc(CCCc2n[nH]cc2C=NO)cn1:

- C=Cc1ccc(CCCc2n[nH]cc2C=NO)c[nH+]1: N, 236.0
- C=Cc1ccc(CCCc2[nH+][nH]cc2C=NO)cn1: N, 225.3
- C=Cc1ccc(CCCc2n[nH]cc2C=[NH+]O)cn1: N, 222.8